# Conformers, computed (isolated molecules, atoms numbered as in the SMILES, hydrogens last, machine-learned potential, ±0.1 kcal/mol)

## O=C(O)C/N=C/Cc1ccccc1

conformer  shape                                                                                                                       ΔE (kcal/mol)
1          O1-C2-O3-H14 179°; O1-C2-C4-N5 -167°; C2-C4-N5-C6 140°; N5-C6-C7-C8 117°; C6-C7-C8-C9 105°; hydrogen bond O3-H···N5 1.96 Å  0.00
2          O1-C2-O3-H14 179°; O1-C2-C4-N5 -167°; C2-C4-N5-C6 138°; N5-C6-C7-C8 2°; C6-C7-C8-C9 76°; hydrogen bond O3-H···N5 1.95 Å     0.46
3          O1-C2-O3-H14 -180°; O1-C2-C4-N5 180°; C2-C4-N5-C6 179°; N5-C6-C7-C8 118°; C6-C7-C8-C9 101°; hydrogen bond O3-H···N5 1.92 Å  0.54
4          O1-C2-O3-H14 180°; O1-C2-C4-N5 -180°; C2-C4-N5-C6 180°; N5-C6-C7-C8 0°; C6-C7-C8-C9 89°; hydrogen bond O3-H···N5 1.92 Å     1.02
5          O1-C2-O3-H14 1°; O1-C2-C4-N5 28°; C2-C4-N5-C6 -97°; N5-C6-C7-C8 120°; C6-C7-C8-C9 110°                                      1.44

## O=C(O)C/N=C\Cc1ccccc1

conformer  shape                                                                                                                        ΔE (kcal/mol)
1          O1-C2-O3-H14 -180°; O1-C2-C4-N5 179°; C2-C4-N5-C6 -177°; N5-C6-C7-C8 130°; C6-C7-C8-C9 -74°; hydrogen bond O3-H···N5 1.90 Å  0.00
2          O1-C2-O3-H14 -180°; O1-C2-C4-N5 179°; C2-C4-N5-C6 -178°; N5-C6-C7-C8 120°; C6-C7-C8-C9 101°; hydrogen bond O3-H···N5 1.91 Å  0.03
3          O1-C2-O3-H14 180°; O1-C2-C4-N5 -179°; C2-C4-N5-C6 179°; N5-C6-C7-C8 90°; C6-C7-C8-C9 -109°; hydrogen bond O3-H···N5 1.91 Å   0.27
4          O1-C2-O3-H14 180°; O1-C2-C4-N5 -178°; C2-C4-N5-C6 177°; N5-C6-C7-C8 77°; C6-C7-C8-C9 -121°; hydrogen bond O3-H···N5 1.91 Å   0.33